## Heats of reaction (computed, isolated molecules, 298.15 K, ±2 kJ/mol)

{"reaction": "OCCCCCCF + chlorine (ClCl) -> OCC(Cl)CCCCF + hydrogen chloride (Cl)", "delta_h_kj_per_mol": -135}
{"reaction": "OCCCCCCF + methane (C) -> CCCCF + 1-propanol (CCCO)", "delta_h_kj_per_mol": 11}